## Calculated deprotonation enthalpies (gas phase, 298.15 K, from a machine-learned potential, ±0.5 kcal/mol)

### C#CCCOC=CC1CCC1

ion formed: atom | deprotonation enthalpy (kcal/mol)
[C-]#CCCOC=CC1CCC1: C | 376.4

### C#CCOC=CC(C)(C)C

[C-]#CCOC=CC(C)(C)C: C | 370.5